## Conformers (calculated, isolated molecules, atoms numbered as in the SMILES, hydrogens last, ±0.1 kcal/mol)

### COC(=O)[C@H]1[C@H]2[C@@H](C(=O)OC)CC[C@]2(O)[C@H]1N

{"conformer": "1", "shape": "C1-O2-C3-O4 8°; O2-C3-C5-C6 107°; C6-C7-C8-O9 -41°; C7-C8-O10-C11 179°; C13-C14-O15-H31 172°; hydrogen bond O15-H···O4 1.79 Å", "delta_e_kcal_per_mol": 0.00}
{"conformer": "2", "shape": "C1-O2-C3-O4 0°; O2-C3-C5-C6 120°; C6-C7-C8-O9 135°; C7-C8-O10-C11 -179°; C13-C14-O15-H31 167°; hydrogen bond O15-H···O4 1.77 Å", "delta_e_kcal_per_mol": 0.92}

### COC(=O)[C@H]1[C@H]2[C@@H](C(=O)OC)CC[C@@]2(O)[C@H]1N

{"conformer": "1", "shape": "C1-O2-C3-O4 4°; O2-C3-C5-C6 94°; C6-C7-C8-O9 126°; C7-C8-O10-C11 177°; C13-C14-O15-H31 59°; hydrogen bond N17-H···O4 2.15 Å", "delta_e_kcal_per_mol": 0.00}
{"conformer": "2", "shape": "C1-O2-C3-O4 -2°; O2-C3-C5-C6 -176°; C6-C7-C8-O9 158°; C7-C8-O10-C11 179°; C13-C14-O15-H31 -44°", "delta_e_kcal_per_mol": 2.28}
{"conformer": "3", "shape": "C1-O2-C3-O4 -3°; O2-C3-C5-C6 174°; C6-C7-C8-O9 -25°; C7-C8-O10-C11 -180°; C13-C14-O15-H31 -171°", "delta_e_kcal_per_mol": 2.53}
{"conformer": "4", "shape": "C1-O2-C3-O4 -3°; O2-C3-C5-C6 -39°; C6-C7-C8-O9 144°; C7-C8-O10-C11 -177°; C13-C14-O15-H31 59°", "delta_e_kcal_per_mol": 2.72}
{"conformer": "5", "shape": "C1-O2-C3-O4 -1°; O2-C3-C5-C6 -63°; C6-C7-C8-O9 144°; C7-C8-O10-C11 179°; C13-C14-O15-H31 176°", "delta_e_kcal_per_mol": 2.95}

### COC(=O)[C@H]1CC[C@]23CCC[C@H]2CNC[C@@H]3O1

{"conformer": "1", "shape": "C1-O2-C3-O4 2°; O2-C3-C5-C6 75°; C3 on C5 equatorial; C9 on C8 axial; C12 on C8 equatorial; C15 on C16 axial; C7 on C8 axial; C9 on C8 equatorial; C11 on C12 axial; O17 on C16 equatorial", "delta_e_kcal_per_mol": 0.00}
{"conformer": "2", "shape": "C1-O2-C3-O4 2°; O2-C3-C5-C6 -81°; C3 on C5 equatorial; C9 on C8 axial; C12 on C8 equatorial; C15 on C16 axial; C7 on C8 axial; C9 on C8 equatorial; C11 on C12 axial; O17 on C16 equatorial", "delta_e_kcal_per_mol": 0.03}
{"conformer": "3", "shape": "C1-O2-C3-O4 0°; O2-C3-C5-C6 -152°; C3 on C5 axial; C9 on C8 equatorial; C12 on C8 axial; C15 on C16 equatorial; C7 on C8 equatorial; C9 on C8 axial; C11 on C12 equatorial; O17 on C16 axial", "delta_e_kcal_per_mol": 0.06}
{"conformer": "4", "shape": "C1-O2-C3-O4 -1°; O2-C3-C5-C6 -165°; C3 on C5 equatorial; C9 on C8 axial; C12 on C8 equatorial; C15 on C16 axial; C7 on C8 axial; C9 on C8 equatorial; C11 on C12 axial; O17 on C16 equatorial", "delta_e_kcal_per_mol": 0.24}
{"conformer": "5", "shape": "C1-O2-C3-O4 0°; O2-C3-C5-C6 -138°", "delta_e_kcal_per_mol": 3.65}